Conformers, computed (gas phase, atoms numbered as in the SMILES, hydrogens last, machine-learned potential, ±0.1 kcal/mol)

CO[P@@](C)(=O)OCC1CCC1

conformer: shape, ΔE (kcal/mol)
1: C1-O2-P3-C4 -174°; O2-P3-O6-C7 -157°; P3-O6-C7-C8 173°; O6-C7-C8-C9 -52°, 0.00
2: C1-O2-P3-C4 -98°; O2-P3-O6-C7 -78°; P3-O6-C7-C8 177°; O6-C7-C8-C9 51°, 0.14
3: C1-O2-P3-C4 -95°; O2-P3-O6-C7 -78°; P3-O6-C7-C8 -125°; O6-C7-C8-C9 69°, 0.15
4: C1-O2-P3-C4 -174°; O2-P3-O6-C7 -160°; P3-O6-C7-C8 180°; O6-C7-C8-C9 70°, 0.34
5: C1-O2-P3-C4 -94°; O2-P3-O6-C7 -92°; P3-O6-C7-C8 80°; O6-C7-C8-C9 62°, 0.38

Nc1ccc(C[C@@](N)(O)C2CCC2)cc1

1: H16-N1-C2-C3 27°; C4-C5-C6-C7 89°; C5-C6-C7-N8 61°; C6-C7-N8-H22 -171°; C6-C7-O9-H24 -77°, 0.00
2: H16-N1-C2-C3 -27°; C4-C5-C6-C7 83°; C5-C6-C7-N8 -176°; C6-C7-N8-H22 56°; C6-C7-O9-H24 61°, 0.35
3: H16-N1-C2-C3 -156°; C4-C5-C6-C7 -90°; C5-C6-C7-N8 59°; C6-C7-N8-H22 48°; C6-C7-O9-H24 -164°, 0.68
4: H16-N1-C2-C3 27°; C4-C5-C6-C7 91°; C5-C6-C7-N8 -61°; C6-C7-N8-H22 58°; C6-C7-O9-H24 -55°, 0.83
5: H16-N1-C2-C3 27°; C4-C5-C6-C7 88°; C5-C6-C7-N8 -68°; C6-C7-N8-H22 -63°; C6-C7-O9-H24 -60°, 1.13